# Geometry and vibrations (computed, isolated molecules, Å, at the energy minimum)

## COc1ccn[nH]1, C4H6N2O

13
COc1ccn[nH]1
C 0.993 1.035 -1.588
H 0.548 -1.288 1.879
C -0.318 0.318 0.014
C 0.837 -0.018 -0.656
H -0.400 -2.197 0.676
H -1.592 1.977 -0.245
N -0.768 1.474 -0.512
O -1.017 -0.248 1.008
H 1.777 1.165 -2.314
N 0.029 1.937 -1.506
C -0.451 -1.463 1.480
H -1.107 -1.819 2.266
H 1.467 -0.873 -0.502

Frequencies (harmonic, cm-1): 94, 199, 242, 313, 468, 484, 671, 678, 688, 748, 885, 925, 1023, 1053, 1106, 1112, 1189, 1220, 1260, 1319, 1377, 1454, 1480, 1502, 1517, 1546, 1634, 3035, 3108, 3171, 3254, 3286, 3691
Zero-point energy: 274 kJ/mol
Entropy at 298.15 K (vibrations below 60 cm^-1 counted as 60): 330.0 J/(mol K)
Rotational constants (GHz): 7.856, 2.086, 1.666

## N#Cc1ccc(CO/C=C/C(F)F)cc1, C11H9F2NO

24
N#Cc1ccc(CO/C=C/C(F)F)cc1
C -1.258 0.986 2.153
H 0.114 -2.207 0.459
H -1.651 1.877 2.621
C 0.531 -0.183 1.029
F 0.974 1.917 -3.845
N -4.461 -0.127 3.025
C 0.937 0.445 -2.029
C 1.643 -0.658 -1.772
C 0.498 0.714 -3.415
H 2.616 -0.583 1.287
H 2.271 0.811 0.254
C -1.561 -1.308 1.447
C 0.028 0.966 1.634
O 2.141 -1.069 -0.589
H -2.187 -2.184 1.375
F -0.861 0.807 -3.479
H 0.640 1.161 -1.278
C -0.271 -1.318 0.938
H 1.892 -1.363 -2.553
C -2.055 -0.155 2.059
C -3.387 -0.141 2.591
C 1.949 -0.199 0.518
H 0.643 1.855 1.697
H 0.817 -0.047 -4.126

Frequencies (harmonic, cm-1): 24, 26, 44, 84, 108, 130, 171, 187, 246, 307, 320, 363, 405, 420, 438, 489, 520, 548, 559, 597, 650, 662, 709, 742, 824, 830, 849, 858, 972, 973, 988, 994, 1037, 1045, 1078, 1092, 1130, 1183, 1197, 1215, 1224, 1241, 1284, 1302, 1320, 1340, 1366, 1369, 1400, 1444, 1448, 1502, 1549, 1616, 1663, 1717, 2283, 3042, 3096, 3109, 3178, 3194, 3199, 3211, 3214, 3218
Zero-point energy: 470 kJ/mol
Entropy at 298.15 K (vibrations below 60 cm^-1 counted as 60): 489.7 J/(mol K)
Rotational constants (GHz): 0.914, 0.302, 0.257

## N#Cc1ccc(CO/C=C\C(F)F)cc1, C11H9F2NO

24
N#Cc1ccc(CO/C=C\C(F)F)cc1
H -2.135 -1.626 -0.052
C -1.123 -1.417 -0.394
C 1.206 0.082 2.884
H -0.602 1.186 0.241
H 1.537 -1.980 3.384
O -1.276 -0.492 -1.459
N 2.606 0.977 4.873
H -0.692 -2.350 -0.768
C -0.141 0.494 0.931
H 0.221 -2.832 1.473
C 0.605 0.976 1.997
H 0.861 0.856 -3.619
C 1.979 0.578 3.985
C 1.063 -1.294 2.697
F -0.768 2.941 -2.788
H -2.072 1.437 -2.786
H 0.664 -0.976 -2.018
C -1.136 1.714 -3.263
C 0.323 -1.765 1.624
C -0.147 -0.275 -2.181
H 0.725 2.039 2.146
F -1.364 1.875 -4.595
C -0.046 0.731 -3.048
C -0.288 -0.877 0.739

Frequencies (harmonic, cm-1): 9, 24, 26, 56, 99, 115, 150, 213, 241, 272, 310, 376, 406, 425, 440, 500, 547, 551, 578, 580, 652, 702, 720, 738, 764, 829, 842, 860, 946, 950, 976, 996, 1038, 1047, 1079, 1119, 1132, 1142, 1175, 1198, 1220, 1234, 1249, 1305, 1322, 1340, 1372, 1386, 1399, 1444, 1472, 1505, 1549, 1614, 1663, 1729, 2283, 3032, 3106, 3133, 3164, 3179, 3202, 3211, 3216, 3227
Zero-point energy: 469 kJ/mol
Entropy at 298.15 K (vibrations below 60 cm^-1 counted as 60): 495.1 J/(mol K)
Rotational constants (GHz): 1.283, 0.243, 0.213

## COC(=O)C[P@@H][Si](C)(C)C, C6H15O2PSi

25
COC(=O)C[P@@H][Si](C)(C)C
O -1.249 0.750 -1.691
H 0.462 2.853 1.531
H -1.000 -1.194 1.695
H -2.959 -0.886 -2.725
H 1.881 -0.948 2.918
H 1.256 0.842 -2.257
H -2.692 -2.583 -2.233
H -1.322 0.379 2.426
H 1.454 0.645 3.540
P 1.823 -0.719 -0.486
C 0.831 2.244 0.703
H -1.625 0.138 0.705
H 1.843 2.576 0.470
O -1.038 -1.436 -2.158
C -0.955 -0.117 1.525
H -2.761 -1.284 -1.010
H 1.127 -1.934 -0.290
C -2.459 -1.546 -2.021
H 0.193 2.428 -0.162
H 1.278 -0.833 -2.842
C -0.551 -0.202 -1.950
C 1.853 0.115 2.674
Si 0.793 0.438 1.168
H 2.878 0.449 2.513
C 0.939 -0.176 -2.043

Frequencies (harmonic, cm-1): 33, 53, 82, 96, 120, 153, 156, 163, 172, 176, 184, 208, 211, 222, 281, 297, 419, 428, 574, 633, 639, 691, 698, 703, 709, 729, 764, 789, 814, 868, 871, 875, 889, 952, 1064, 1159, 1185, 1217, 1235, 1283, 1286, 1293, 1314, 1455, 1457, 1462, 1464, 1468, 1474, 1481, 1483, 1498, 1508, 1778, 2404, 3025, 3026, 3026, 3064, 3080, 3102, 3106, 3108, 3117, 3122, 3131, 3144, 3146, 3178
Zero-point energy: 532 kJ/mol
Entropy at 298.15 K (vibrations below 60 cm^-1 counted as 60): 509.9 J/(mol K)
Rotational constants (GHz): 1.442, 0.622, 0.571

## O=C(Nc1cnnnc1)c1cccnc1, C9H7N5O

22
O=C(Nc1cnnnc1)c1cccnc1
H -0.782 -0.243 -1.138
N -3.629 -2.781 -0.612
N -2.807 -3.141 1.502
C -1.711 -1.563 0.110
O 0.216 -0.342 1.839
C -1.831 -2.247 1.314
H 1.048 0.197 -1.996
H -1.159 -2.090 2.140
C 1.119 0.912 0.044
N -3.688 -3.401 0.559
C 0.179 -0.070 0.657
N 2.310 1.799 -1.849
C -2.674 -1.889 -0.837
H 3.558 3.387 -1.489
H 1.498 1.823 1.942
C 2.615 2.749 0.339
H -2.688 -1.422 -1.815
C 1.729 1.839 0.887
N -0.735 -0.627 -0.210
C 2.869 2.691 -1.029
H 3.108 3.489 0.951
C 1.454 0.930 -1.308

Frequencies (harmonic, cm-1): 33, 42, 66, 94, 161, 193, 234, 288, 344, 382, 389, 415, 483, 516, 545, 609, 630, 666, 716, 726, 743, 778, 841, 870, 903, 926, 946, 959, 970, 992, 1017, 1041, 1054, 1070, 1085, 1132, 1136, 1210, 1219, 1272, 1293, 1307, 1368, 1387, 1410, 1453, 1510, 1533, 1605, 1610, 1618, 1640, 1758, 3152, 3161, 3184, 3206, 3219, 3262, 3621
Zero-point energy: 419 kJ/mol
Entropy at 298.15 K (vibrations below 60 cm^-1 counted as 60): 455.1 J/(mol K)
Rotational constants (GHz): 2.178, 0.272, 0.245